**Interaction energies, computed (gas phase, molecules kept rigid in the shapes that they have in contact, zero with the same shapes far apart, ±0.1 kcal/mol)**

COC[C@@H](F)Br and CSC, O···S

| distance (Å) | energy (kcal/mol) |
| --- | --- |
| 3.04 | -2.6 |
| 3.24 | -3.7 |
| 3.44 | -4.0 |
| 3.64 | -3.8 |
| 3.84 | -3.4 |
| 4.14 | -2.8 |
| 4.44 | -2.1 |
| 4.94 | -1.3 |
| 5.44 | -0.8 |
| 6.44 | -0.3 |
| 7.44 | -0.1 |
| 9.44 | 0.0 |

FC1=CC1 and CN(C)C, C···N

| distance (Å) | energy (kcal/mol) |
| --- | --- |
| 2.85 | -1.6 |
| 3.05 | -3.6 |
| 3.25 | -4.0 |
| 3.45 | -3.8 |
| 3.65 | -3.3 |
| 3.95 | -2.5 |
| 4.25 | -1.8 |
| 4.75 | -1.0 |
| 5.25 | -0.6 |
| 6.25 | -0.3 |
| 7.25 | -0.1 |
| 9.25 | 0.0 |